## Tautomers (computed, gas phase, 298.15 K, machine-learned potential, ±1.5 kJ/mol)

tautomer A,tautomer B,ΔH (A to B) (kJ/mol),ΔG (A to B) (kJ/mol)
N=C(O)CCCBr,NC(=O)CCCBr,-54.4,-54.8
NC(O)=CCCBr,NC(=O)CCCBr,-97.8,-98.9
OC(=CC(O)S)CBr,O=C(CBr)CC(O)S,-33.0,-35.4
OC(=CBr)CC(O)S,O=C(CBr)CC(O)S,-40.5,-43.3
CC(=O)CC(C)N=O,CC(=O)CC(C)=NO,-72.2,-69.9
C=C(O)CC(=C)NO,CC(=O)CC(C)=NO,-108.0,-110.4
C=C(O)C=C(C)NO,CC(=O)CC(C)=NO,-96.2,-97.8
C=C(C=C(C)O)NO,CC(=O)CC(C)=NO,-85.1,-88.3
N=C(O)C1CCOCC1,NC(=O)C1CCOCC1,-50.2,-53.5
NC(O)=C1CCOCC1,NC(=O)C1CCOCC1,-98.8,-101.0
C=CC=C(O)CCO,C=CCC(=O)CCO,-23.5,-25.7
CC=CC(=O)CCO,C=CCC(=O)CCO,19.3,18.5
CC=CC(O)=CCO,C=CCC(=O)CCO,-18.6,-20.2
C=CCC(O)=CCO,C=CCC(=O)CCO,-41.4,-42.6
NCN=C(O)C(N)C=O,NCNC(=O)C(N)C=O,-59.9,-59.9
N=C(C=O)C(O)NCN,NCNC(=O)C(N)C=O,-105.5,-109.1
NCNC(=O)C(N)=CO,NCNC(=O)C(N)C=O,2.8,1.1
COC=C(O)C1CC1,COCC(=O)C1CC1,-38.3,-38.7
COCC(O)=C1CC1,COCC(=O)C1CC1,-91.9,-91.8
COCCC(N)=O,COCCC(=N)O,52.7,53.5
COCC=C(N)O,COCCC(=N)O,-37.0,-38.3